**Conformers of O=C[C@@]1(C[C@@H]2CC[C@@H]2Cl)CCNc2[nH]cnc2C1 (calculated, gas phase, atoms numbered as in the SMILES, hydrogens last, from a machine-learned potential, ±0.4 kJ/mol)**

| conformer | shape | relative energy (kJ/mol) |
| --- | --- | --- |
| 1 | O1-C2-C3-C4 -98°; C2-C3-C4-C5 67°; C3-C4-C5-C6 -167° | 0.0 |
| 2 | O1-C2-C3-C4 112°; C2-C3-C4-C5 -65°; C3-C4-C5-C6 -174° | 0.6 |
| 3 | O1-C2-C3-C4 -109°; C2-C3-C4-C5 67°; C3-C4-C5-C6 -70° | 3.7 |
| 4 | O1-C2-C3-C4 -118°; C2-C3-C4-C5 66°; C3-C4-C5-C6 -152° | 3.7 |
| 5 | O1-C2-C3-C4 122°; C2-C3-C4-C5 -64°; C3-C4-C5-C6 -88° | 4.6 |